Conformers (calculated, isolated molecules, atoms numbered as in the SMILES, hydrogens last, ±0.1 kcal/mol)

**OCC[C@H]1N[C@H]1CO**

conformer,shape,energy above the lowest (kcal/mol)
1,H9-O1-C2-C3 -179°; O1-C2-C3-C4 67°; C2-C3-C4-N5 -166°; N5-C6-C7-O8 158°; C6-C7-O8-H19 -61°; hydrogen bond O8-H···O1 1.93 Å,0.00
2,H9-O1-C2-C3 -178°; O1-C2-C3-C4 62°; C2-C3-C4-N5 75°; N5-C6-C7-O8 16°; C6-C7-O8-H19 -25°; hydrogen bond O8-H···N5 2.05 Å,1.42
3,H9-O1-C2-C3 46°; O1-C2-C3-C4 -71°; C2-C3-C4-N5 53°; N5-C6-C7-O8 154°; C6-C7-O8-H19 176°; hydrogen bond O1-H···N5 2.02 Å,1.70
4,H9-O1-C2-C3 -53°; O1-C2-C3-C4 83°; C2-C3-C4-N5 -157°; N5-C6-C7-O8 156°; C6-C7-O8-H19 66°; hydrogen bond O1-H···O8 1.92 Å,2.04
5,H9-O1-C2-C3 -69°; O1-C2-C3-C4 -61°; C2-C3-C4-N5 -162°; N5-C6-C7-O8 17°; C6-C7-O8-H19 -26°; hydrogen bond O8-H···N5 2.05 Å,2.29

**OCC[C@H]1N[C@@H]1CO**

conformer,shape,energy above the lowest (kcal/mol)
1,H9-O1-C2-C3 38°; O1-C2-C3-C4 -70°; C2-C3-C4-N5 63°; N5-C6-C7-O8 -40°; C6-C7-O8-H19 172°; hydrogen bond O1-H···N5 2.02 Å,0.00
2,H9-O1-C2-C3 -71°; O1-C2-C3-C4 62°; C2-C3-C4-N5 72°; N5-C6-C7-O8 -33°; C6-C7-O8-H19 43°; hydrogen bond O8-H···N5 2.18 Å,1.02
3,H9-O1-C2-C3 171°; O1-C2-C3-C4 -72°; C2-C3-C4-N5 69°; N5-C6-C7-O8 69°; C6-C7-O8-H19 -54°,1.41
4,H9-O1-C2-C3 171°; O1-C2-C3-C4 54°; C2-C3-C4-N5 -163°; N5-C6-C7-O8 -154°; C6-C7-O8-H19 27°; hydrogen bond O8-H···O1 2.20 Å,1.63
5,H9-O1-C2-C3 -84°; O1-C2-C3-C4 -72°; C2-C3-C4-N5 65°; N5-C6-C7-O8 -32°; C6-C7-O8-H19 40°; hydrogen bond O8-H···N5 2.13 Å,1.66

**OCC[C@H]1N[C@H]2CCC[C@H]2[C@H]2CNCC[C@@H]21**

conformer,shape,energy above the lowest (kcal/mol)
1,H17-O1-C2-C3 48°; O1-C2-C3-C4 -69°; C2-C3-C4-N5 60°; C3 on C4 equatorial; C7 on C6 equatorial; C9 on C10 axial; C12 on C11 equatorial; C15 on C16 equatorial; C10 on C11 equatorial; C4 on C16 equatorial; hydrogen bond O1-H···N5 1.97 Å,0.00
2,H17-O1-C2-C3 -69°; O1-C2-C3-C4 45°; C2-C3-C4-N5 38°; C3 on C4 equatorial; C7 on C6 equatorial; C9 on C10 axial; C12 on C11 equatorial; C15 on C16 equatorial; C10 on C11 equatorial; C4 on C16 equatorial; hydrogen bond O1-H···N5 2.22 Å,2.37
3,H17-O1-C2-C3 175°; O1-C2-C3-C4 54°; C2-C3-C4-N5 55°; C3 on C4 equatorial; C7 on C6 equatorial; C9 on C10 axial; C12 on C11 equatorial; C15 on C16 equatorial; C10 on C11 equatorial; C4 on C16 equatorial,3.11
4,H17-O1-C2-C3 175°; O1-C2-C3-C4 174°; C2-C3-C4-N5 57°; C3 on C4 equatorial; C7 on C6 equatorial; C9 on C10 axial; C12 on C11 equatorial; C15 on C16 equatorial; C10 on C11 equatorial; C4 on C16 equatorial,4.08
5,H17-O1-C2-C3 68°; O1-C2-C3-C4 175°; C2-C3-C4-N5 59°; C3 on C4 equatorial; C7 on C6 equatorial; C9 on C10 axial; C12 on C11 equatorial; C15 on C16 equatorial; C10 on C11 equatorial; C4 on C16 equatorial,4.33

**OCC[C@H]1N[C@H]2CCC[C@@H]2[C@@H]2CNCC[C@H]21**

conformer,shape,energy above the lowest (kcal/mol)
1,H17-O1-C2-C3 46°; O1-C2-C3-C4 -73°; C2-C3-C4-N5 53°; hydrogen bond O1-H···N5 1.94 Å,0.00
2,H17-O1-C2-C3 -178°; O1-C2-C3-C4 61°; C2-C3-C4-N5 59°,3.07
3,H17-O1-C2-C3 -84°; O1-C2-C3-C4 59°; C2-C3-C4-N5 54°,3.93
4,H17-O1-C2-C3 177°; O1-C2-C3-C4 -73°; C2-C3-C4-N5 64°; hydrogen bond N5-H···O1 2.09 Å,4.16
5,H17-O1-C2-C3 -59°; O1-C2-C3-C4 -178°; C2-C3-C4-N5 66°,5.34

**OCC[C@H]1N[C@H]2CCC[C@@H]2[C@@H]2CNCC[C@@H]21**

conformer,shape,energy above the lowest (kcal/mol)
1,H17-O1-C2-C3 48°; O1-C2-C3-C4 -69°; C2-C3-C4-N5 60°; C3 on C4 equatorial; C7 on C6 equatorial; C9 on C10 equatorial; C12 on C11 axial; C15 on C16 equatorial; C10 on C11 equatorial; C4 on C16 axial; hydrogen bond O1-H···N5 1.96 Å,0.00
2,H17-O1-C2-C3 -69°; O1-C2-C3-C4 45°; C2-C3-C4-N5 37°; C3 on C4 equatorial; C7 on C6 equatorial; C9 on C10 equatorial; C12 on C11 axial; C15 on C16 equatorial; C10 on C11 equatorial; C4 on C16 axial; hydrogen bond O1-H···N5 2.19 Å,0.75
3,H17-O1-C2-C3 -170°; O1-C2-C3-C4 68°; C2-C3-C4-N5 64°; C3 on C4 equatorial; C7 on C6 equatorial; C9 on C10 equatorial; C12 on C11 axial; C15 on C16 equatorial; C10 on C11 equatorial; C4 on C16 axial,2.73
4,H17-O1-C2-C3 178°; O1-C2-C3-C4 58°; C2-C3-C4-N5 -81°; C3 on C4 equatorial; C7 on C6 equatorial; C9 on C10 equatorial; C12 on C11 axial; C15 on C16 equatorial; C10 on C11 equatorial; C4 on C16 axial; hydrogen bond N5-H···O1 2.20 Å,3.60
5,H17-O1-C2-C3 69°; O1-C2-C3-C4 66°; C2-C3-C4-N5 67°; C3 on C4 equatorial; C7 on C6 equatorial; C9 on C10 equatorial; C12 on C11 axial; C15 on C16 equatorial; C10 on C11 equatorial; C4 on C16 axial,3.88

**OCC[C@H]1N[C@H]2CCCCC[C@H]2CCC[C@H]1S**

conformer,shape,energy above the lowest (kcal/mol)
1,H18-O1-C2-C3 68°; O1-C2-C3-C4 56°; C2-C3-C4-N5 62°; C15-C16-S17-H44 55°,0.00
2,H18-O1-C2-C3 -178°; O1-C2-C3-C4 -53°; C2-C3-C4-N5 178°; C15-C16-S17-H44 75°,0.06
3,H18-O1-C2-C3 -64°; O1-C2-C3-C4 -53°; C2-C3-C4-N5 176°; C15-C16-S17-H44 74°,0.56
4,H18-O1-C2-C3 -65°; O1-C2-C3-C4 -174°; C2-C3-C4-N5 178°; C15-C16-S17-H44 58°,0.88
5,H18-O1-C2-C3 -174°; O1-C2-C3-C4 -76°; C2-C3-C4-N5 61°; C15-C16-S17-H44 59°,0.90